## Conformers (calculated, isolated molecules, atoms numbered as in the SMILES, hydrogens last, ±0.4 kJ/mol)

### NC(=O)c1nc2ccc(CO)cc2[nH]1

| conformer | shape | energy above the lowest (kJ/mol) |
| --- | --- | --- |
| 1 | H15-N1-C2-O3 -1°; N1-C2-C4-N5 0°; C8-C9-C10-O11 151°; C9-C10-O11-H21 -61° | 0.00 |
| 2 | H15-N1-C2-O3 0°; N1-C2-C4-N5 0°; C8-C9-C10-O11 -180°; C9-C10-O11-H21 -180° | 1.89 |
| 3 | H15-N1-C2-O3 0°; N1-C2-C4-N5 0°; C8-C9-C10-O11 41°; C9-C10-O11-H21 -170° | 5.29 |

### NC(=O)c1nc2ccc(S)cc2[nH]1

| conformer | shape | energy above the lowest (kJ/mol) |
| --- | --- | --- |
| 1 | H14-N1-C2-O3 0°; N1-C2-C4-N5 0°; C8-C9-S10-H18 38° | 0.00 |
| 2 | H14-N1-C2-O3 180°; N1-C2-C4-N5 1°; C8-C9-S10-H18 180° | 0.11 |

### NCc1ccc2nc(CN)[nH]c2c1

| conformer | shape | energy above the lowest (kJ/mol) |
| --- | --- | --- |
| 1 | H14-N1-C2-C3 -177°; N1-C2-C3-C4 -148°; N7-C8-C9-N10 -154°; C8-C9-N10-H22 -165° | 0.00 |
| 2 | H14-N1-C2-C3 -65°; N1-C2-C3-C4 148°; N7-C8-C9-N10 -153°; C8-C9-N10-H22 77° | 0.00 |
| 3 | H14-N1-C2-C3 -56°; N1-C2-C3-C4 -79°; N7-C8-C9-N10 152°; C8-C9-N10-H22 -77° | 0.28 |
| 4 | H14-N1-C2-C3 63°; N1-C2-C3-C4 52°; N7-C8-C9-N10 154°; C8-C9-N10-H22 -77° | 1.62 |
| 5 | H14-N1-C2-C3 58°; N1-C2-C3-C4 85°; N7-C8-C9-N10 1°; C8-C9-N10-H22 -57° | 8.23 |

### NCc1ccc2nc([N+](=O)[O-])[nH]c2c1

| conformer | shape | energy above the lowest (kJ/mol) |
| --- | --- | --- |
| 1 | H15-N1-C2-C3 -71°; N1-C2-C3-C4 157°; N7-C8-N9-O10 0° | 0.00 |
| 2 | H15-N1-C2-C3 -175°; N1-C2-C3-C4 49°; N7-C8-N9-O10 1° | 2.06 |
| 3 | H15-N1-C2-C3 -60°; N1-C2-C3-C4 76°; N7-C8-N9-O10 180° | 2.90 |

### NCc1nc2ccc(-c3ccccc3)cc2[nH]1

| conformer | shape | energy above the lowest (kJ/mol) |
| --- | --- | --- |
| 1 | H18-N1-C2-C3 -77°; N1-C2-C3-N4 153°; C7-C8-C9-C10 -40° | 0.00 |
| 2 | H18-N1-C2-C3 59°; N1-C2-C3-N4 7°; C7-C8-C9-C10 40° | 7.87 |

### NCc1nc2ccc(Cc3ccccc3)cc2[nH]1

| conformer | shape | energy above the lowest (kJ/mol) |
| --- | --- | --- |
| 1 | H19-N1-C2-C3 -166°; N1-C2-C3-N4 -155°; C7-C8-C9-C10 -62°; C8-C9-C10-C11 128° | 0.00 |
| 2 | H19-N1-C2-C3 -165°; N1-C2-C3-N4 -153°; C7-C8-C9-C10 60°; C8-C9-C10-C11 51° | 0.03 |
| 3 | H19-N1-C2-C3 -165°; N1-C2-C3-N4 -154°; C7-C8-C9-C10 -64°; C8-C9-C10-C11 129° | 0.09 |
| 4 | H19-N1-C2-C3 77°; N1-C2-C3-N4 -155°; C7-C8-C9-C10 124°; C8-C9-C10-C11 129° | 0.10 |
| 5 | H19-N1-C2-C3 77°; N1-C2-C3-N4 -154°; C7-C8-C9-C10 -85°; C8-C9-C10-C11 -82° | 2.00 |